Deprotonation enthalpies, computed (isolated molecules, 298.15 K, from a machine-learned potential, ±0.02 eV):

**CC(=O)Nc1ccc2cccc(S)c2c1**

ion formed                     atom  deprotonation enthalpy (eV)
CC(=O)Nc1ccc2cccc([S-])c2c1    S     14.371
CC(=O)[N-]c1ccc2cccc(S)c2c1    N     14.825
[CH2-]C(=O)Nc1ccc2cccc(S)c2c1  C     15.706

**CC(=O)C=CC(C)(C)C**

ion formed              atom  deprotonation enthalpy (eV)
[CH2-]C(=O)C=CC(C)(C)C  C     15.822

**CC(COC(F)(F)F)C1(NO)CCCCCC1**

ion formed                      atom  deprotonation enthalpy (eV)
CC(COC(F)(F)F)C1(N[O-])CCCCCC1  O     15.826
CC(COC(F)(F)F)C1([N-]O)CCCCCC1  N     16.221

**CC(C)Nc1cnc[nH]1**

ion formed           atom  deprotonation enthalpy (eV)
CC(C)Nc1cnc[n-]1     N     15.061
CC(C)[N-]c1cnc[nH]1  N     15.659

**C#CCC(=O)NCSC**

ion formed         atom  deprotonation enthalpy (eV)
C#C[CH-]C(=O)NCSC  C     15.204
C#CCC(=O)[N-]CSC   N     15.215
[C-]#CCC(=O)NCSC   C     15.831

**O=C(CCO)ON=CC(F)F**

ion formed             atom  deprotonation enthalpy (eV)
O=C([CH-]CO)ON=CC(F)F  C     15.240
O=C(CC[O-])ON=CC(F)F   O     15.846